**Bonds broken and formed, calculated (gas phase, 298.15 K, bond dissociation enthalpies in kcal/mol, machine-learned potential, ±0.5 kcal/mol)**

CSc1ccccc1F + hydrogen ([H][H]) → Fc1ccccc1S + methane (C)
Broken: S-C in CSc1ccccc1F 67.5, H-H in hydrogen ([H][H]) 104.1
Formed: S-H in Fc1ccccc1S 82.0, C-H in methane (C) 104.7
ΔH = 171.6 - 186.7 = -15.1 kcal/mol

CSC=CCOC(C)=O + hydrogen bromide (Br) → CSC=CBr + methyl acetate (COC(C)=O)
Broken: C-C in CSC=CCOC(C)=O 100.5, Br-H in hydrogen bromide (Br) 87.2
Formed: C-Br in CSC=CBr 81.1, C-H in methyl acetate (COC(C)=O) 99.4
ΔH = 187.7 - 180.5 = 7.2 kcal/mol

COc1cnc(N)nc1 + hydrogen fluoride (F) → fluoromethane (CF) + Nc1ncc(O)cn1
Broken: C-O in COc1cnc(N)nc1 59.6, F-H in hydrogen fluoride (F) 136.3
Formed: C-F in fluoromethane (CF) 110.3, O-H in Nc1ncc(O)cn1 81.9
ΔH = 195.9 - 192.2 = 3.7 kcal/mol

C=CC(C(C)C)S(C)=O + chlorine (ClCl) → hydrogen chloride (Cl) + C=CC(C(C)C)S(=O)CCl
Broken: H-C in C=CC(C(C)C)S(C)=O 101.5, Cl-Cl in chlorine (ClCl) 57.8
Formed: H-Cl in hydrogen chloride (Cl) 103.0, C-Cl in C=CC(C(C)C)S(=O)CCl 80.9
ΔH = 159.3 - 183.9 = -24.6 kcal/mol

COOC=CCF + chlorine (ClCl) → COOC=CC(F)Cl + hydrogen chloride (Cl)
Broken: C-H in COOC=CCF 86.0, Cl-Cl in chlorine (ClCl) 57.8
Formed: C-Cl in COOC=CC(F)Cl 71.4, H-Cl in hydrogen chloride (Cl) 103.0
ΔH = 143.8 - 174.4 = -30.6 kcal/mol

C=CC(=O)CC(F)(F)F + chlorine (ClCl) → O=C(Cl)CC(F)(F)F + vinyl chloride (C=CCl)
Broken: C-C in C=CC(=O)CC(F)(F)F 95.4, Cl-Cl in chlorine (ClCl) 57.8
Formed: C-Cl in O=C(Cl)CC(F)(F)F 82.9, C-Cl in vinyl chloride (C=CCl) 94.6
ΔH = 153.2 - 177.5 = -24.3 kcal/mol